Calculated geometry (isolated molecules, Å, at the energy minimum)

CS(=O)(=O)[C@H]1C[C@H]2C[C@H](S)[C@@H]2[C@H]2CCC[C@@H]21, C12H20O2S2:

36
CS(=O)(=O)[C@H]1C[C@H]2C[C@H](S)[C@@H]2[C@H]2CCC[C@@H]21
H 2.12 -0.16 -2.85
C 2.08 -0.22 -1.76
C 0.67 -0.04 -1.22
H 1.48 0.05 0.75
O 0.75 -0.39 3.28
C -1.71 -1.18 3.50
H -0.31 1.14 -4.08
H -2.65 2.82 -1.22
H -1.89 0.50 -0.93
C -0.51 -0.66 0.99
H 0.72 1.93 -0.41
H -0.60 1.39 1.68
H -0.02 -0.67 -1.78
H 0.84 -2.70 -0.34
C -1.20 0.72 1.07
H -1.98 -0.15 3.66
H 0.03 3.15 -2.37
C -1.63 2.61 -0.92
H -1.53 -1.68 4.45
C 2.51 -1.60 -1.22
H 2.72 0.57 -1.36
S -1.41 1.58 -3.47
H -1.26 3.41 -0.27
C 0.06 1.32 -1.04
H -2.19 0.62 1.53
H 2.44 -2.36 -2.00
O 0.16 -2.68 2.54
S -0.17 -1.29 2.64
H 2.08 -2.30 0.83
C 0.81 -0.62 0.21
H -1.18 -1.40 0.54
H 3.55 -1.58 -0.89
C 1.56 -1.93 -0.05
C -0.58 2.32 -2.04
C -1.29 1.21 -0.36
H -2.47 -1.72 2.94

Rotational constants (GHz): 0.720, 0.290, 0.229

CS(=O)(=O)[C@H]1C[C@H]2C[C@H](S)[C@@H]2[C@@H]2CCC[C@@H]21, C12H20O2S2:

36
CS(=O)(=O)[C@H]1C[C@H]2C[C@H](S)[C@@H]2[C@@H]2CCC[C@@H]21
H 0.08 -3.53 -0.73
S -2.65 1.24 -0.44
O -2.94 0.73 -1.76
H -4.03 -0.44 0.51
C 0.41 2.52 -0.19
C 0.62 -3.05 0.09
H 3.45 -3.44 1.07
H -1.63 -1.37 -0.90
C 1.87 2.44 0.27
H -1.01 0.79 1.16
O -2.57 2.66 -0.24
H 2.07 3.04 1.15
C 0.10 -1.62 0.35
H 0.25 3.28 -0.95
S 3.18 -2.15 0.87
C 1.94 -2.41 -0.43
C 2.13 0.95 0.49
H 3.18 0.69 0.51
H -0.24 2.79 0.64
H 2.42 -2.88 -1.28
H 1.92 0.62 -1.60
C -1.27 -1.06 0.08
C 1.38 0.33 -0.69
C -1.12 0.47 0.12
H -3.61 0.85 1.68
H -0.32 1.16 -1.75
C 0.03 1.11 -0.72
H 2.54 2.79 -0.52
C 1.08 -1.15 -0.71
H 1.69 0.62 1.44
H -2.01 -1.38 0.82
H -4.79 1.17 0.39
C -3.89 0.62 0.66
H 0.69 -3.73 0.94
H 0.45 -1.30 1.33
H 0.61 -1.36 -1.68

Rotational constants (GHz): 0.794, 0.290, 0.235

CS(=O)(=O)[C@H]1C[C@H]2C[C@@H](S)[C@@H]2[C@H]2CCC[C@@H]21, C12H20O2S2:

36
CS(=O)(=O)[C@H]1C[C@H]2C[C@@H](S)[C@@H]2[C@H]2CCC[C@@H]21
H -1.21 -0.79 -0.65
C 1.68 1.98 -1.71
H 3.73 1.24 -1.02
C 2.74 0.90 -1.33
C 0.62 1.02 -1.15
H -1.96 2.75 -1.22
H -2.19 0.55 1.89
C 0.08 -0.81 1.04
H -0.41 1.91 0.49
S 1.56 2.63 -3.38
H 1.80 2.86 -1.06
H 0.25 -0.26 1.97
H -2.98 -0.73 1.01
H 1.28 -1.65 -0.57
H 2.84 0.18 -2.14
C -2.37 0.16 0.89
S -0.50 -2.42 1.56
C 0.88 -3.17 2.37
C -0.63 1.24 -0.35
H -3.89 0.82 -0.55
H 2.20 -1.32 0.91
H 1.67 -3.39 1.65
H 1.23 -2.52 3.17
C -1.93 1.68 -1.01
H 0.49 -4.10 2.79
C -1.03 -0.14 0.21
C -3.02 1.23 -0.02
C 1.73 0.44 -0.27
H -2.03 1.16 -1.97
C 1.41 -0.94 0.25
H -3.38 2.07 0.57
H 1.39 1.45 -3.98
O -0.79 -3.20 0.39
O -1.51 -2.24 2.56
H 0.41 0.29 -1.95
H 1.84 1.12 0.59

Rotational constants (GHz): 0.747, 0.269, 0.214

CS(=O)(=O)[C@H]1C[C@H]2C[C@H]2[C@](N)(C=O)[C@]1(O)S, C9H15NO4S2:

31
CS(=O)(=O)[C@H]1C[C@H]2C[C@H]2[C@](N)(C=O)[C@]1(O)S
H -3.02 -0.43 -1.86
C 1.67 2.45 2.10
O 0.12 1.52 -2.37
O -1.16 -0.77 1.21
H -0.50 -3.38 -1.83
C 0.87 0.27 0.38
H 2.21 2.83 1.24
C -0.67 0.25 0.39
C -0.49 -1.17 -1.74
H 1.54 -1.96 -2.00
C -0.41 -2.55 -1.15
C -1.20 -0.02 -1.05
H 2.51 -1.02 -0.09
H -0.82 -2.70 -0.16
S -1.34 1.89 0.92
H -1.85 1.86 -2.05
H -0.79 -0.62 2.09
H 2.23 2.63 3.01
C 1.43 -1.12 0.03
N -2.64 -0.19 -0.95
H -2.84 -0.96 -0.33
C 0.83 -1.69 -1.24
S 1.60 0.69 1.98
H -2.57 1.58 0.51
H 1.27 -1.79 0.87
O 2.97 0.24 1.95
H 0.67 2.86 2.17
O 0.72 0.18 3.00
H -0.59 -1.13 -2.82
H 1.23 1.01 -0.34
C -0.95 1.24 -1.89

Rotational constants (GHz): 0.678, 0.411, 0.351

CS(=O)(=O)[C@H]1C[C@H]2C[C@H]2[C@](N)(C=O)[C@@]1(O)S, C9H15NO4S2:

31
CS(=O)(=O)[C@H]1C[C@H]2C[C@H]2[C@](N)(C=O)[C@@]1(O)S
H -2.38 -0.38 2.36
C 0.86 0.12 2.43
C -0.89 1.44 1.33
C -0.25 1.01 -1.16
H 0.40 1.56 -1.85
O 0.54 -1.96 1.08
H 0.86 -2.53 0.38
H -1.27 -1.49 2.84
H -2.69 0.98 0.10
C -0.24 -0.94 0.50
H -1.08 0.64 -1.75
C -0.50 0.03 1.71
C 2.46 -0.44 -2.61
C 0.52 -0.18 -0.60
H 1.46 0.15 -0.13
H 0.93 -0.49 3.34
H -2.64 2.67 0.79
S -1.86 -1.60 -0.07
O 0.03 -1.30 -2.95
H 2.16 0.54 -2.98
H -0.34 2.97 -0.15
O 1.50 -2.51 -1.38
H -0.66 2.14 2.12
H 3.22 -0.36 -1.84
H -1.50 -1.82 -1.34
O 1.77 0.82 2.07
H 2.79 -1.07 -3.42
C -0.71 1.96 -0.07
N -1.43 -0.50 2.68
C -2.10 1.79 0.51
S 1.05 -1.26 -1.94

Rotational constants (GHz): 0.681, 0.380, 0.376

CS(=O)(=O)[C@H]1C[C@H]2CC[C@H]([N+](=O)[O-])CC[C@@]23CCCC[C@H]13, C15H25NO4S:

46
CS(=O)(=O)[C@H]1C[C@H]2CC[C@H]([N+](=O)[O-])CC[C@@]23CCCC[C@H]13
C 0.65 1.12 -0.59
C -2.18 -2.35 0.64
H -2.18 -2.33 2.77
H -2.64 2.95 -0.38
H -1.20 3.32 -2.41
H 4.53 -0.08 1.07
C -1.14 -0.68 -1.16
C -2.32 -1.52 -0.64
C 0.32 1.87 -1.87
H 4.65 -0.74 -0.60
C -1.56 1.25 0.40
H 0.04 1.18 -2.67
H 1.99 -0.55 -1.10
H 0.76 1.90 0.17
H -2.74 -0.87 2.00
O 3.59 1.51 -1.92
C 1.62 -0.24 1.05
H -2.59 1.59 -1.47
S 3.38 1.24 -0.53
C -0.58 -0.99 2.21
H -2.45 0.78 0.81
H -2.63 -2.19 -1.44
C -0.52 0.24 -0.10
H -0.71 -0.08 2.79
N -1.17 -3.47 0.46
H -0.39 3.61 -0.88
O -0.91 -3.84 -0.67
H 2.28 -1.06 1.36
C 4.66 0.15 0.01
H -0.37 -1.35 -1.55
H 0.02 -1.67 2.82
H -3.16 -0.85 -0.44
H 1.74 0.59 1.75
H 1.18 2.43 -2.23
C 0.17 -0.71 0.93
C -1.98 2.17 -0.76
C -0.82 2.83 -1.51
H -3.11 -2.92 0.73
H -1.13 1.85 1.20
H -1.52 -0.12 -2.01
C -1.96 -1.63 1.97
O 3.30 2.33 0.41
H 5.59 0.70 -0.14
H 0.26 -1.67 0.41
C 1.90 0.26 -0.38
O -0.70 -3.97 1.47

Rotational constants (GHz): 0.449, 0.212, 0.173